Relaxed molecules, calculated positions (Å). Atoms in the order of the SMILES, hydrogens last

28
C12H10BNO4
O 4.385 0.556 3.949
N 4.193 -0.245 3.046
O 4.911 -1.202 2.799
C 3.015 -0.041 2.195
C 2.786 -0.920 1.147
C 1.672 -0.717 0.346
C 0.795 0.345 0.585
C -0.387 0.552 -0.280
C -0.804 1.842 -0.618
C -1.909 2.032 -1.437
C -2.607 0.934 -1.927
C -2.216 -0.369 -1.606
B -2.975 -1.635 -2.133
O -4.067 -1.588 -2.953
O -2.517 -2.858 -1.755
C -1.101 -0.536 -0.779
C 1.059 1.208 1.654
C 2.169 1.022 2.464
H 3.474 -1.731 0.968
H 1.491 -1.380 -0.488
H -0.249 2.698 -0.257
H -2.218 3.034 -1.701
H -3.464 1.112 -2.566
H -4.343 -0.702 -3.183
H -3.044 -3.569 -2.125
H -0.804 -1.540 -0.508
H 0.378 2.020 1.867
H 2.380 1.677 3.295

SMILES: O=[N+]([O-])c1ccc(-c2cccc(B(O)O)c2)cc1

25
C7H15BrOS
C 0.930 2.835 1.696
S 2.135 1.773 0.891
O 2.423 0.679 1.848
C 1.038 1.009 -0.361
Br 0.593 2.381 -1.663
C -0.161 0.299 0.238
C -0.588 -1.006 -0.457
C -0.905 -0.786 -1.933
C -1.843 -1.502 0.258
C 0.509 -2.060 -0.314
H 0.141 2.219 2.122
H 0.537 3.560 0.988
H 1.476 3.339 2.490
H 1.708 0.328 -0.881
H -1.005 0.990 0.275
H 0.110 0.045 1.268
H -1.671 -0.020 -2.063
H -0.023 -0.475 -2.495
H -1.270 -1.713 -2.375
H -2.182 -2.443 -0.176
H -2.655 -0.778 0.171
H -1.648 -1.671 1.319
H 0.173 -3.007 -0.735
H 0.762 -2.219 0.735
H 1.423 -1.777 -0.839

SMILES: C[S@@](=O)[C@H](Br)CC(C)(C)C

12
C2H7ClOSi
Si 0.220 1.997 -0.619
O 0.123 0.685 0.362
C -0.096 -0.613 -0.160
C -0.131 -1.567 1.012
Cl -0.399 -3.223 0.415
H 1.322 1.835 -1.588
H 0.465 3.148 0.259
H -1.038 2.173 -1.373
H 0.708 -0.899 -0.843
H -1.043 -0.661 -0.702
H -0.943 -1.320 1.687
H 0.811 -1.554 1.550

SMILES: [SiH3]OCCCl

26
C8H13F3OSi
C -0.826 1.435 -0.474
Si -1.738 -0.171 -0.219
C -1.922 -1.079 -1.839
C -3.416 0.139 0.541
C -0.733 -1.240 0.978
C 0.568 -1.655 0.365
C 1.700 -1.011 0.508
C 2.829 -0.378 0.662
O 3.176 0.649 -0.230
C 4.066 1.533 0.249
F 4.280 2.444 -0.680
F 5.236 0.962 0.557
F 3.635 2.145 1.355
H -0.772 2.007 0.453
H 0.195 1.258 -0.816
H -1.328 2.054 -1.218
H -2.525 -0.501 -2.540
H -2.409 -2.046 -1.701
H -0.951 -1.253 -2.305
H -3.957 -0.794 0.702
H -3.326 0.645 1.503
H -4.027 0.770 -0.107
H -0.559 -0.661 1.885
H -1.316 -2.122 1.250
H 0.555 -2.517 -0.294
H 3.566 -0.609 1.416

SMILES: C[Si](C)(C)CC=C=COC(F)(F)F